**Bond dissociation enthalpy by substituent (computed, isolated molecules, 298.15 K, machine-learned potential, ±0.6 kcal/mol)**

substituent: molecule, product, bond dissociation enthalpy (kcal/mol)
mercapto: COC(=O)c1cnccc1S, COC(=O)c1[c]nccc1S + [H], 107.2
tert-butyl: COC(=O)c1cnccc1C(C)(C)C, COC(=O)c1[c]nccc1C(C)(C)C + [H], 107.7
methyl: COC(=O)c1cnccc1C, COC(=O)c1[c]nccc1C + [H], 107.8
bromo: COC(=O)c1cnccc1Br, COC(=O)c1[c]nccc1Br + [H], 108.0
acetyl: COC(=O)c1cnccc1C(C)=O, COC(=O)c1[c]nccc1C(C)=O + [H], 108.0
chloro: COC(=O)c1cnccc1Cl, COC(=O)c1[c]nccc1Cl + [H], 108.1
methoxy: COC(=O)c1cnccc1OC, COC(=O)c1[c]nccc1OC + [H], 108.2
methoxycarbonyl: COC(=O)c1ccncc1C(=O)OC, COC(=O)c1[c]nccc1C(=O)OC + [H], 108.3
methylsulfonyl: COC(=O)c1cnccc1S(C)(=O)=O, COC(=O)c1[c]nccc1S(C)(=O)=O + [H], 108.5
methylthio: COC(=O)c1cnccc1SC, COC(=O)c1[c]nccc1SC + [H], 109.0
cyano: COC(=O)c1cnccc1C#N, COC(=O)c1[c]nccc1C#N + [H], 109.2
nitro: COC(=O)c1cnccc1[N+](=O)[O-], COC(=O)c1[c]nccc1[N+](=O)[O-] + [H], 109.5